## Enthalpies of isomers, calculated (isolated molecules, 298.15 K)

### C4H9BrN2S (±0.016 eV)

isomer: enthalpy above the lowest of these (eV)
CC(C)NC(=S)NBr: 0.000
SN1CCN(Br)CC1: 1.136

### C14H19N3O3 (±0.013 eV)

NC(=O)[C@H]1CCCCO[C@H]1C(=O)CNc1ccccn1: 0.000
NC(=O)[C@H]1CCCCO[C@@H]1C(=O)CNc1ccccn1: 0.003

### C12H14O3S (±0.011 eV)

C=C[C@H](OC(=O)Cc1ccccc1)[S@@](C)=O: 0.000
C=C[C@H](OC(=O)Cc1ccccc1)[S@](C)=O: 0.006

### C7H11NO2 (±0.02 eV)

N/C=C\C(=O)OCC1CC1: 0.000
C#CC[C@H](NCC)C(=O)O: 0.601
C#CCOC(=O)[C@H](N)CC: 0.923
CC(=O)C[N@]1C[C@H]1[C@H]1CO1: 1.841
C#CCC/N=C(\CO)OC: 1.861

### C15H13N5O3 (±0.014 eV)

C#CCn1nc(C(=O)O)c(C(=O)N(C)/C=N/c2ccccc2)n1: 0.000
C#CCn1nc(C(=O)O)c(C(=O)N(C)/C=N\c2ccccc2)n1: 0.281

### C8H13FO2 (±0.009 eV)

COC(=O)[C@H]1CC[C@@H](CF)C1: 0.000
COC(=O)[C@H]1CC[C@H](CF)C1: 0.022

### C6H11BO (±0.016 eV)

CC#CBCCCO: 0.000
C=C(C)CB[C@H]1CO1: 0.360
C=CCBC[C@H]1CO1: 0.491
B(CC1CC1)[C@H]1CO1: 0.865

### C15H19N (±0.011 eV)

CN(C)/C=C/C=C/C=C/Cc1ccccc1: 0.000
CN(C)/C=C/C=C\C=C\Cc1ccccc1: 0.027
CN(C)/C=C/C=C/C=C\Cc1ccccc1: 0.037
CN(C)/C=C/C=C\C=C/Cc1ccccc1: 0.089